## Computed conformers of OCC[C@@H]1CN[C@@]2(C[C@@H](CC3CCC3)Oc3nnno3)NCC[C@@H]12 (isolated molecules, atoms numbered as in the SMILES, hydrogens last, from a machine-learned potential, ±0.004 eV)

{"conformer": "1", "shape": "H25-O1-C2-C3 68°; O1-C2-C3-C4 -63°; C2-C3-C4-C5 -60°; N6-C7-C8-C9 -52°; C7-C8-C9-C10 167°", "delta_e_ev": 0.000}
{"conformer": "2", "shape": "H25-O1-C2-C3 -63°; O1-C2-C3-C4 66°; C2-C3-C4-C5 -177°; N6-C7-C8-C9 -48°; C7-C8-C9-C10 172°", "delta_e_ev": 0.012}
{"conformer": "3", "shape": "H25-O1-C2-C3 177°; O1-C2-C3-C4 176°; C2-C3-C4-C5 -79°; N6-C7-C8-C9 -60°; C7-C8-C9-C10 88°", "delta_e_ev": 0.038}
{"conformer": "4", "shape": "H25-O1-C2-C3 -72°; O1-C2-C3-C4 61°; C2-C3-C4-C5 176°; N6-C7-C8-C9 72°; C7-C8-C9-C10 -54°", "delta_e_ev": 0.069}
{"conformer": "5", "shape": "H25-O1-C2-C3 180°; O1-C2-C3-C4 -177°; C2-C3-C4-C5 -64°; N6-C7-C8-C9 -177°; C7-C8-C9-C10 -58°", "delta_e_ev": 0.094}